Computed proton affinities of C#Cc1cocc1C#N (isolated molecules, 298.15 K, ±0.5 kcal/mol)

ion formed,atom,proton affinity (kcal/mol)
C#Cc1cocc1C#[NH+],N,191.2